Electron affinities of radicals, computed (gas phase, 298.15 K, ±0.6 kcal/mol):

radical,anion,electron affinity (kcal/mol)
O=C([CH]C1CC1)CC1CC1,O=C([CH-]C1CC1)CC1CC1,39.2
O=C([CH]CCO)Cc1ccc(C(F)(F)F)cc1,O=C([CH-]CCO)Cc1ccc(C(F)(F)F)cc1,60.5
O=C([CH]c1ccc(C(F)(F)F)cc1)CCCO,O=C([CH-]c1ccc(C(F)(F)F)cc1)CCCO,67.9